**Isomers, calculated (gas phase, 298.15 K)**

**C9H12ClN (±0.5 kcal/mol)**

isomer,relative enthalpy (kcal/mol)
C=C[C@H](CCl)N/C=C\C#CC,64.5
C=C[C@H](CCl)C[C@@H](C#N)C=C,35.7
N#CC[C@H]1C=CCC[C@@H]1CCl,13.0
N[C@H](CCCl)c1ccccc1,1.2
CC[C@H](N)c1ccc(Cl)cc1,1.0
N[C@H](CCl)Cc1ccccc1,0.0

**C7H13NO2S (±0.2 kcal/mol)**

isomer,relative enthalpy (kcal/mol)
CS(=O)(=O)C/N=C\CC1CC1,2.1
CS(=O)(=O)C/N=C/CC1CC1,0.0